Isomers of C8H11NO2 (computed, gas phase, 298.15 K, ±0.9 kJ/mol)

isomer	enthalpy above the lowest of these (kJ/mol)
C=C[C@H](CC#N)O/C=C/OC	1.4
C=C[C@H](CC#N)O/C=C\OC	0.0